Bond dissociation enthalpy by substituent, calculated (gas phase, 298.15 K, from a machine-learned potential, ±2 kJ/mol):

{"substituent": "phenyl", "molecule": "NCCOC(=O)C(O)c1ccccc1", "product": "NCCOC(=O)[C](O)c1ccccc1 + [H]", "bond_dissociation_enthalpy_kj_per_mol": 323.0}
{"substituent": "acetyl", "molecule": "CC(=O)C(O)C(=O)OCCN", "product": "CC(=O)[C](O)C(=O)OCCN + [H]", "bond_dissociation_enthalpy_kj_per_mol": 331.5}
{"substituent": "methylthio", "molecule": "CSC(O)C(=O)OCCN", "product": "CS[C](O)C(=O)OCCN + [H]", "bond_dissociation_enthalpy_kj_per_mol": 339.9}
{"substituent": "methoxycarbonyl", "molecule": "COC(=O)C(O)C(=O)OCCN", "product": "COC(=O)[C](O)C(=O)OCCN + [H]", "bond_dissociation_enthalpy_kj_per_mol": 343.8}
{"substituent": "dimethylamino", "molecule": "CN(C)C(O)C(=O)OCCN", "product": "CN(C)[C](O)C(=O)OCCN + [H]", "bond_dissociation_enthalpy_kj_per_mol": 348.1}
{"substituent": "H", "molecule": "NCCOC(=O)CO", "product": "NCCOC(=O)[CH]O + [H]", "bond_dissociation_enthalpy_kj_per_mol": 355.1}
{"substituent": "tert-butyl", "molecule": "CC(C)(C)C(O)C(=O)OCCN", "product": "CC(C)(C)[C](O)C(=O)OCCN + [H]", "bond_dissociation_enthalpy_kj_per_mol": 359.5}
{"substituent": "trifluoromethyl", "molecule": "NCCOC(=O)C(O)C(F)(F)F", "product": "NCCOC(=O)[C](O)C(F)(F)F + [H]", "bond_dissociation_enthalpy_kj_per_mol": 368.2}

{"substituent": "bromo", "molecule": "CP(C)(=O)CCCBr", "product": "[CH2]P(C)(C)=O + [CH2]CBr", "bond_dissociation_enthalpy_kj_per_mol": 368.5}
{"substituent": "H", "molecule": "CCCP(C)(C)=O", "product": "[CH2]C + [CH2]P(C)(C)=O", "bond_dissociation_enthalpy_kj_per_mol": 371.8}
{"substituent": "ethyl", "molecule": "CCCCCP(C)(C)=O", "product": "[CH2]CCC + [CH2]P(C)(C)=O", "bond_dissociation_enthalpy_kj_per_mol": 373.7}
{"substituent": "methylthio", "molecule": "CSCCCP(C)(C)=O", "product": "[CH2]CSC + [CH2]P(C)(C)=O", "bond_dissociation_enthalpy_kj_per_mol": 373.9}
{"substituent": "dimethylamino", "molecule": "CN(C)CCCP(C)(C)=O", "product": "[CH2]CN(C)C + [CH2]P(C)(C)=O", "bond_dissociation_enthalpy_kj_per_mol": 376.3}
{"substituent": "acetoxy", "molecule": "CC(=O)OCCCP(C)(C)=O", "product": "[CH2]COC(C)=O + [CH2]P(C)(C)=O", "bond_dissociation_enthalpy_kj_per_mol": 381.0}
{"substituent": "nitro", "molecule": "CP(C)(=O)CCC[N+](=O)[O-]", "product": "[CH2]P(C)(C)=O + [CH2]C[N+](=O)[O-]", "bond_dissociation_enthalpy_kj_per_mol": 383.3}
{"substituent": "carbamoyl", "molecule": "CP(C)(=O)CCCC(N)=O", "product": "[CH2]P(C)(C)=O + [CH2]CC(N)=O", "bond_dissociation_enthalpy_kj_per_mol": 397.8}

{"substituent": "methoxy", "molecule": "COc1ccc(OC(C)=O)o1", "product": "COc1c[c]c(OC(C)=O)o1 + [H]", "bond_dissociation_enthalpy_kj_per_mol": 505.8}
{"substituent": "2-hydroxyethyl", "molecule": "CC(=O)Oc1ccc(CCO)o1", "product": "CC(=O)Oc1[c]cc(CCO)o1 + [H]", "bond_dissociation_enthalpy_kj_per_mol": 506.6}
{"substituent": "formyl", "molecule": "CC(=O)Oc1ccc(C=O)o1", "product": "CC(=O)Oc1[c]cc(C=O)o1 + [H]", "bond_dissociation_enthalpy_kj_per_mol": 506.7}
{"substituent": "phenyl", "molecule": "CC(=O)Oc1ccc(-c2ccccc2)o1", "product": "CC(=O)Oc1[c]cc(-c2ccccc2)o1 + [H]", "bond_dissociation_enthalpy_kj_per_mol": 506.8}
{"substituent": "4-pyridyl", "molecule": "CC(=O)Oc1ccc(-c2ccncc2)o1", "product": "CC(=O)Oc1[c]cc(-c2ccncc2)o1 + [H]", "bond_dissociation_enthalpy_kj_per_mol": 507.3}
{"substituent": "azidocarbonyl", "molecule": "CC(=O)Oc1ccc(C(=O)N=[N+]=[N-])o1", "product": "CC(=O)Oc1[c]cc(C(=O)N=[N+]=[N-])o1 + [H]", "bond_dissociation_enthalpy_kj_per_mol": 507.6}
{"substituent": "nitro", "molecule": "CC(=O)Oc1ccc([N+](=O)[O-])o1", "product": "CC(=O)Oc1[c]cc([N+](=O)[O-])o1 + [H]", "bond_dissociation_enthalpy_kj_per_mol": 508.2}
{"substituent": "sulfooxy", "molecule": "CC(=O)Oc1ccc(OS(=O)(=O)O)o1", "product": "CC(=O)Oc1[c]cc(OS(=O)(=O)O)o1 + [H]", "bond_dissociation_enthalpy_kj_per_mol": 508.3}